Computed bonds broken and formed (isolated molecules, 298.15 K, bond dissociation enthalpies in kcal/mol, ±0.5 kcal/mol)

COC(=O)CC(C)O + hydrogen fluoride (F) → COC(=O)CC(O)CF + hydrogen ([H][H]): ΔH 21.8 kcal/mol
  broken: C-H in COC(=O)CC(C)O 102.9, F-H in hydrogen fluoride (F) 136.3
  formed: C-F in COC(=O)CC(O)CF 113.3, H-H in hydrogen ([H][H]) 104.1

COC(=O)CCO + water (O) → O=C(CCO)OO + methane (C): ΔH 56.4 kcal/mol
  broken: O-C in COC(=O)CCO 89.4, O-H in water (O) 118.6
  formed: O-O in O=C(CCO)OO 46.9, C-H in methane (C) 104.7